**Computed geometry (isolated molecules, Å, at the energy minimum)**

O=C(COc1ncn[nH]1)NC(=O)[C@@H]1C[C@@H]2CCCC[C@H]2N1, C13H19N5O3:

40
O=C(COc1ncn[nH]1)NC(=O)[C@@H]1C[C@@H]2CCCC[C@H]2N1 C13H19N5O3
O 3.817 0.490 -1.124
C 2.861 1.131 -0.755
C 3.005 2.514 -0.162
O 2.260 3.410 -0.988
C 1.869 4.521 -0.371
N 2.240 4.976 0.799
C 1.528 6.140 0.884
N 0.765 6.419 -0.150
N 1.001 5.351 -0.964
N 1.582 0.604 -0.874
C 0.405 1.037 -0.307
O 0.284 2.017 0.396
C -0.790 0.146 -0.631
C -1.529 -0.267 0.674
C -1.835 -1.738 0.436
C -2.061 -2.658 1.620
C -2.214 -4.092 1.106
C -1.035 -4.528 0.233
C -0.777 -3.565 -0.930
C -0.615 -2.173 -0.365
N -0.403 -1.094 -1.336
H 2.619 2.544 0.855
H 4.058 2.778 -0.179
H 1.583 6.796 1.735
H 0.535 5.252 -1.845
H 1.498 -0.279 -1.369
H -1.437 0.750 -1.267
H -2.408 0.347 0.853
H -0.866 -0.148 1.532
H -2.700 -1.817 -0.236
H -2.941 -2.361 2.192
H -1.202 -2.594 2.296
H -3.135 -4.157 0.519
H -2.326 -4.783 1.942
H -1.209 -5.534 -0.149
H -0.134 -4.578 0.851
H -1.627 -3.577 -1.620
H 0.108 -3.867 -1.492
H 0.248 -2.173 0.315
H -1.022 -1.239 -2.124

Rotational constants (GHz): 0.726, 0.133, 0.121

O=C(COc1ncn[nH]1)NC(=O)[C@@H]1C[C@H]2CCCC[C@@H]2N1, C13H19N5O3:

40
O=C(COc1ncn[nH]1)NC(=O)[C@@H]1C[C@H]2CCCC[C@@H]2N1 C13H19N5O3
O -0.644 -2.769 -1.274
C 0.328 -2.056 -1.307
C 1.687 -2.546 -1.774
O 1.585 -3.898 -2.191
C 0.959 -4.055 -3.356
N 0.641 -3.137 -4.236
C 0.060 -3.887 -5.221
N 0.009 -5.182 -4.998
N 0.603 -5.276 -3.774
N 0.232 -0.726 -0.914
C 1.222 0.220 -0.843
O 2.396 0.007 -1.066
C 0.731 1.608 -0.437
C 1.365 2.026 0.908
C 0.245 1.724 1.892
C 0.272 2.341 3.276
C -1.025 1.980 4.006
C -2.271 2.365 3.205
C -2.257 1.777 1.791
C -0.971 2.202 1.117
N -0.729 1.651 -0.222
H 2.398 -2.526 -0.954
H 2.063 -1.913 -2.574
H -0.333 -3.457 -6.125
H 0.687 -6.154 -3.299
H -0.691 -0.387 -0.663
H 1.053 2.270 -1.243
H 1.574 3.097 0.903
H 2.297 1.497 1.094
H 0.155 0.635 1.996
H 0.359 3.429 3.186
H 1.137 1.995 3.843
H -1.036 0.900 4.184
H -1.052 2.460 4.985
H -2.326 3.455 3.134
H -3.166 2.041 3.736
H -3.130 2.116 1.228
H -2.296 0.686 1.828
H -0.939 3.302 1.098
H -1.193 2.186 -0.941

Rotational constants (GHz): 0.842, 0.119, 0.114

O=C(COc1nnon1)O[C@@H]1C[C@@H]2CCC[C@H]3SCCC[C@]213, C14H19N3O4S:

41
O=C(COc1nnon1)O[C@@H]1C[C@@H]2CCC[C@H]3SCCC[C@]213 C14H19N3O4S
O -0.438 1.179 2.542
C -0.473 -0.017 2.428
C 0.228 -0.976 3.362
O 0.669 -0.311 4.538
C 1.651 0.560 4.378
N 2.455 0.635 3.263
N 3.297 1.543 3.487
O 3.057 2.059 4.742
N 1.991 1.413 5.298
O -1.109 -0.699 1.471
C -1.624 0.064 0.371
C -2.747 -0.655 -0.370
C -2.093 -0.239 -1.706
C -1.942 -1.285 -2.801
C -0.618 -1.063 -3.523
C 0.572 -1.266 -2.568
C 0.211 -1.033 -1.090
S 1.689 -0.841 -0.054
C 2.183 0.827 -0.545
C 1.051 1.833 -0.408
C -0.158 1.469 -1.267
C -0.777 0.119 -0.932
H -0.456 -1.749 3.695
H 1.059 -1.425 2.818
H -1.888 1.058 0.724
H -3.763 -0.328 -0.167
H -2.678 -1.732 -0.217
H -2.539 0.672 -2.108
H -1.954 -2.287 -2.364
H -2.780 -1.236 -3.497
H -0.608 -0.045 -3.920
H -0.522 -1.730 -4.379
H 0.957 -2.283 -2.653
H 1.391 -0.606 -2.853
H -0.253 -1.939 -0.693
H 3.010 1.077 0.117
H 2.566 0.808 -1.567
H 1.419 2.816 -0.709
H 0.754 1.905 0.639
H -0.927 2.238 -1.159
H 0.134 1.470 -2.322

Rotational constants (GHz): 0.592, 0.173, 0.155

O=C(COc1ocnc1[N+](=O)[O-])Nc1ccccc1, C11H9N3O5:

28
O=C(COc1ocnc1[N+](=O)[O-])Nc1ccccc1 C11H9N3O5
O 0.092 2.127 1.955
C 0.065 0.944 1.674
C 0.797 -0.014 2.605
O 0.893 -1.360 2.095
C 1.899 -1.611 1.285
O 3.153 -1.254 1.650
C 3.949 -1.749 0.654
N 3.324 -2.379 -0.273
C 2.005 -2.289 0.110
N 0.937 -2.837 -0.668
O -0.206 -2.555 -0.299
O 1.217 -3.527 -1.625
N -0.567 0.367 0.628
C -1.318 1.003 -0.384
C -1.880 0.177 -1.360
C -2.627 0.728 -2.390
C -2.821 2.104 -2.458
C -2.260 2.918 -1.483
C -1.508 2.383 -0.441
H 1.783 0.393 2.813
H 0.240 -0.095 3.533
H 5.003 -1.557 0.742
H -0.508 -0.641 0.560
H -1.726 -0.893 -1.309
H -3.055 0.079 -3.140
H -3.402 2.533 -3.260
H -2.405 3.989 -1.525
H -1.076 3.017 0.314

Rotational constants (GHz): 0.612, 0.261, 0.204

O=C(CS(=O)(=O)Nc1cn[nH]c1)N[C@@H]1CCc2ccoc21, C12H14N4O4S:

35
O=C(CS(=O)(=O)Nc1cn[nH]c1)N[C@@H]1CCc2ccoc21 C12H14N4O4S
O -1.903 -0.169 1.534
C -1.274 -1.038 0.957
C -0.358 -1.976 1.725
S 1.342 -1.826 1.195
O 2.147 -2.450 2.188
O 1.397 -2.240 -0.176
N 1.672 -0.230 1.191
C 1.688 0.483 2.414
C 0.672 1.276 2.990
N 1.069 1.785 4.150
N 2.316 1.309 4.318
C 2.737 0.528 3.305
N -1.307 -1.238 -0.387
C -1.797 -0.187 -1.261
C -2.414 -0.723 -2.582
C -1.984 0.229 -3.737
C -0.780 0.902 -3.149
C 0.329 1.762 -3.447
C 0.968 1.948 -2.262
O 0.336 1.281 -1.236
C -0.716 0.662 -1.829
H -0.400 -1.719 2.780
H -0.615 -3.026 1.582
H 1.299 0.252 0.380
H -0.314 1.478 2.609
H 2.818 1.551 5.152
H 3.703 0.057 3.286
H -0.578 -1.832 -0.761
H -2.507 0.392 -0.673
H -3.493 -0.832 -2.506
H -1.993 -1.712 -2.764
H -1.777 -0.322 -4.653
H -2.768 0.953 -3.962
H 0.631 2.182 -4.390
H 1.852 2.490 -1.981

Rotational constants (GHz): 0.495, 0.201, 0.183

O=C(CS(=O)(=O)c1nnno1)n1nc2c(n1)[C@@H](Cl)CC[C@@H](O)C2, C10H11ClN6O5S:

34
O=C(CS(=O)(=O)c1nnno1)n1nc2c(n1)[C@@H](Cl)CC[C@@H](O)C2 C10H11ClN6O5S
O -1.506 0.682 3.941
C -1.681 0.321 2.816
C -3.052 0.204 2.184
S -3.340 1.417 0.902
O -4.703 1.819 0.976
O -2.274 2.358 0.878
C -3.215 0.434 -0.590
N -3.765 -0.722 -0.769
N -3.414 -1.035 -2.067
N -2.734 -0.141 -2.604
O -2.564 0.903 -1.629
N -0.613 -0.045 1.972
N -0.823 -0.439 0.703
C 0.391 -0.615 0.217
C 1.320 -0.299 1.245
N 0.668 0.061 2.333
C 2.802 -0.303 1.182
Cl 3.383 -2.008 1.198
C 3.357 0.438 -0.029
C 3.061 -0.160 -1.403
C 1.618 -0.098 -1.898
O 1.557 -0.507 -3.256
C 0.665 -1.045 -1.177
H -3.242 -0.779 1.754
H -3.789 0.434 2.949
H 3.183 0.140 2.098
H 4.439 0.494 0.093
H 2.976 1.462 0.025
H 3.669 0.393 -2.124
H 3.397 -1.198 -1.443
H 1.239 0.927 -1.796
H 2.154 0.041 -3.768
H 1.102 -2.046 -1.179
H -0.268 -1.087 -1.735

Rotational constants (GHz): 0.357, 0.172, 0.132